Calculated bond lengths and angles of CN(CN[C@@H](O)[C@@H](NO)c1nnno1)CS[C@H]1CC[C@@H]2CO[C@H]2C1 (isolated molecules, atoms numbered as in the SMILES, hydrogens last)

bond: length (Å)
C1-N2: 1.455
N2-C3: 1.449
C3-N4: 1.454
N4-C5: 1.462
C5-O6: 1.400
C5-C7: 1.539
C7-N8: 1.451
N8-O9: 1.431
C7-C10: 1.494
C10:N11: 1.297
N11:N12: 1.374
N12:N13: 1.248
N13:O14: 1.425
N2-C15: 1.440
C15-S16: 1.849
S16-C17: 1.820
C17-C18: 1.547
C18-C19: 1.546
C19-C20: 1.507
C20-C21: 1.533
C21-O22: 1.462
O22-C23: 1.449
C23-C24: 1.501
O14:C10: 1.318
C24-C17: 1.546
C23-C20: 1.508

angle: value (degrees)
C1-N2-C3: 112.2
C1-N2-C15: 112.6
C3-N2-C15: 113.5
N2-C3-N4: 111.3
C3-N4-C5: 115.3
N4-C5-O6: 110.1
N4-C5-C7: 111.6
O6-C5-C7: 108.2
C5-C7-N8: 106.9
C5-C7-C10: 111.9
N8-C7-C10: 114.8
C7-N8-O9: 108.3
C7-C10-N11: 126.0
C7-C10-O14: 120.6